## Reaction energies, computed (isolated molecules, 298.15 K, ±2 kJ/mol)

reaction	type	heat of reaction (kJ/mol)	Gibbs energy of reaction (kJ/mol)
CCC(C)=C=O + O=CO (formic acid) = CC(=C=O)CC(=O)O + C (methane)	reverse of the exchange of groups with methane	-35	-27
CC(=C=O)C(Cl)C(=O)O + Cl (hydrogen chloride) = CC(=C=O)CC(=O)O + ClCl (chlorine)	reverse of the chlorination of a saturated carbon	105	103
COC(=O)CC(C)=C=O + O (water) = CC(=C=O)CC(=O)O + CO (methanol)	reverse of the esterification with methanol	21	15
CC(C)=C=O + O=C=O (carbon dioxide) = CC(=C=O)CC(=O)O	reverse of the loss of carbon dioxide	33	75